Calculated positions (Å), relaxed molecules. Atoms in the order of the SMILES, hydrogens last

C1: at (-1.895, -0.370, -4.101)
C2: at (-1.756, -1.533, -3.471)
C3: at (-1.183, -1.718, -2.107)
O4: at (-0.754, -0.456, -1.600)
C5: at (-0.226, -0.477, -0.362)
N6: at (-0.132, -1.551, 0.302)
C7: at (0.189, 0.925, 0.026)
C8: at (0.786, 1.007, 1.398)
C9: at (-0.016, 1.143, 2.528)
C10: at (0.579, 1.181, 3.782)
N11: at (1.897, 1.091, 3.982)
C12: at (2.660, 0.957, 2.895)
C13: at (2.159, 0.909, 1.599)
H14: at (-2.326, -0.327, -5.091)
H15: at (-1.583, 0.556, -3.643)
H16: at (-2.077, -2.451, -3.948)
H17: at (-1.919, -2.149, -1.426)
H18: at (-0.334, -2.406, -2.125)
H19: at (0.288, -1.367, 1.208)
H20: at (-0.693, 1.561, -0.052)
H21: at (0.898, 1.276, -0.725)
H22: at (-1.091, 1.224, 2.435)
H23: at (-0.028, 1.290, 4.671)
H24: at (3.726, 0.886, 3.069)
H25: at (2.833, 0.800, 0.761)

SMILES: C=CCOC(=N)Cc1ccncc1


C1: at (1.117, -2.322, 0.915)
C2: at (0.781, -1.116, 0.439)
C3: at (1.672, -0.335, -0.476)
C4: at (-0.505, -0.518, 0.814)
C5: at (-0.924, 0.659, 0.397)
C6: at (-1.288, 1.839, -0.042)
N7: at (-1.926, 2.098, -1.271)
H8: at (0.457, -2.865, 1.577)
H9: at (2.058, -2.787, 0.653)
H10: at (1.947, 0.618, -0.023)
H11: at (2.579, -0.890, -0.705)
H12: at (1.156, -0.101, -1.408)
H13: at (-1.134, -1.103, 1.479)
H14: at (-1.041, 2.724, 0.532)
H15: at (-2.620, 2.825, -1.200)
H16: at (-2.332, 1.270, -1.679)

SMILES: C=C(C)C=C=CN